Conformers (calculated, gas phase, atoms numbered as in the SMILES, hydrogens last, ±0.4 kJ/mol)

CC(=O)OCC#CS

| conformer | shape | ΔE (kJ/mol) |
| --- | --- | --- |
| 1 | C1-C2-O4-C5 -177°; C2-O4-C5-C6 78° | 0.00 |
| 2 | C1-C2-O4-C5 176°; C2-O4-C5-C6 -80° | 0.68 |
| 3 | C1-C2-O4-C5 -180°; C2-O4-C5-C6 179° | 0.91 |

CC(C)(C)C#CCC(=O)O

| conformer | shape | ΔE (kJ/mol) |
| --- | --- | --- |
| 1 | C6-C7-C8-O9 0°; C7-C8-O10-H22 180° | 0.00 |
| 2 | C6-C7-C8-O9 -1°; C7-C8-O10-H22 180° | 0.00 |
| 3 | C6-C7-C8-O9 -112°; C7-C8-O10-H22 -179° | 1.64 |
| 4 | C6-C7-C8-O9 179°; C7-C8-O10-H22 0° | 3.69 |

CC(C)(C)C#CCC=O

| conformer | shape | ΔE (kJ/mol) |
| --- | --- | --- |
| 1 | C6-C7-C8-O9 -138° | 0.00 |
| 2 | C6-C7-C8-O9 0° | 3.43 |